# Bond dissociation enthalpies (calculated, gas phase, 298.15 K, from a machine-learned potential, ±2 kJ/mol)

## CCCC(CN)C1CO1

bond	radicals formed	bond dissociation enthalpy (kJ/mol)
C-C	CCC[CH]C1CO1 + [CH2]N	332.2
C-C	[CH2]CC + NC[CH]C1CO1	357.7
C-N	[CH2]C(CCC)C1CO1 + amino radical ([NH2])	358.8
C-C	ethyl radical ([CH2]C) + [CH2]C(CN)C1CO1	370.5
C-C	methyl radical ([CH3]) + [CH2]CC(CN)C1CO1	373.5
C-H	CCCC([CH]N)C1CO1 + hydrogen atom ([H])	378.4
C-C	CCC[CH]CN + [CH]1CO1	399.0
C-H	CCC[C](CN)C1CO1 + hydrogen atom ([H])	400.7
C-H	C[CH]CC(CN)C1CO1 + hydrogen atom ([H])	412.5
C-H	CC[CH]C(CN)C1CO1 + hydrogen atom ([H])	413.6
N-H	CCCC(C[NH])C1CO1 + hydrogen atom ([H])	415.7
C-H	[CH2]CCC(CN)C1CO1 + hydrogen atom ([H])	424.3
C-H	CCCC(CN)[C]1CO1 + hydrogen atom ([H])	428.9
C-H	CCCC(CN)C1[CH]O1 + hydrogen atom ([H])	434.5

## CCCC(CN)SC

bond	radicals formed	bond dissociation enthalpy (kJ/mol)
C-S	CCC[CH]CN + C[S]	305.6
C-S	CCCC([S])CN + methyl radical ([CH3])	307.5
C-C	CCC[CH]SC + [CH2]N	316.2
C-C	[CH2]CC + CS[CH]CN	344.5
C-N	[CH2]C(CCC)SC + amino radical ([NH2])	358.1
C-C	ethyl radical ([CH2]C) + [CH2]C(CN)SC	367.5
C-C	methyl radical ([CH3]) + [CH2]CC(CN)SC	373.9
C-H	CCCC([CH]N)SC + hydrogen atom ([H])	377.2
C-H	CCC[C](CN)SC + hydrogen atom ([H])	389.9
C-H	[CH2]SC(CN)CCC + hydrogen atom ([H])	390.4
C-H	CC[CH]C(CN)SC + hydrogen atom ([H])	406.9
C-H	C[CH]CC(CN)SC + hydrogen atom ([H])	413.2
N-H	CCCC(C[NH])SC + hydrogen atom ([H])	420.4
C-H	[CH2]CCC(CN)SC + hydrogen atom ([H])	424.9

## CN(C)C(CN)CCN

bond	radicals formed	bond dissociation enthalpy (kJ/mol)
C-C	CN(C)[CH]CCN + [CH2]N	306.6
C-N	methyl radical ([CH3]) + C[N]C(CN)CCN	319.9
C-N	C[N]C + NC[CH]CCN	325.3
C-C	CN(C)[CH]CN + [CH2]CN	337.5
C-C	[CH2]C(CN)N(C)C + [CH2]N	340.6
C-N	[CH2]CC(CN)N(C)C + amino radical ([NH2])	354.6
C-N	[CH2]C(CCN)N(C)C + amino radical ([NH2])	357.5
C-H	[CH2]N(C)C(CN)CCN + hydrogen atom ([H])	377.0
C-H	CN(C)C([CH]N)CCN + hydrogen atom ([H])	377.8
C-H	CN(C)C(CN)C[CH]N + hydrogen atom ([H])	382.0
C-H	CN(C)[C](CN)CCN + hydrogen atom ([H])	387.0
C-H	CN(C)C([CH]CN)CN + hydrogen atom ([H])	415.1
N-H	CN(C)C(CN)CC[NH] + hydrogen atom ([H])	415.4
N-H	CN(C)C(C[NH])CCN + hydrogen atom ([H])	420.0

## COC(C)CN

bond	radicals formed	bond dissociation enthalpy (kJ/mol)
C-C	C[CH]OC + [CH2]N	331.3
C-O	methyl radical ([CH3]) + CC([O])CN	349.1
C-C	CO[CH]CN + methyl radical ([CH3])	362.7
C-O	methoxy radical (C[O]) + C[CH]CN	366.4
C-N	[CH2]C(C)OC + amino radical ([NH2])	367.0
C-H	COC(C)[CH]N + hydrogen atom ([H])	385.4
C-H	[CH2]OC(C)CN + hydrogen atom ([H])	400.3
C-H	CO[C](C)CN + hydrogen atom ([H])	400.8
N-H	COC(C)C[NH] + hydrogen atom ([H])	420.4
C-H	[CH2]C(CN)OC + hydrogen atom ([H])	425.8

## COC(CN)CC(=O)O

bond	radicals formed	bond dissociation enthalpy (kJ/mol)
C-C	CO[CH]CC(=O)O + [CH2]N	336.8
C-C	CO[CH]CN + [CH2]C(=O)O	348.1
C-O	methyl radical ([CH3]) + NCC([O])CC(=O)O	351.2
C-O	methoxy radical (C[O]) + NC[CH]CC(=O)O	360.8
C-N	[CH2]C(CC(=O)O)OC + amino radical ([NH2])	366.0
C-H	COC([CH]N)CC(=O)O + hydrogen atom ([H])	383.6
C-H	CO[C](CN)CC(=O)O + hydrogen atom ([H])	389.5
C-C	[CH2]C(CN)OC + O=[C]O	390.9
C-H	COC([CH]C(=O)O)CN + hydrogen atom ([H])	402.3
C-H	[CH2]OC(CN)CC(=O)O + hydrogen atom ([H])	408.8
N-H	COC(C[NH])CC(=O)O + hydrogen atom ([H])	421.5
C-O	COC(CN)C[C]=O + hydroxyl radical ([OH])	461.7
O-H	COC(CN)CC([O])=O + hydrogen atom ([H])	462.2

## COC(CN)CN(C)C

bond	radicals formed	bond dissociation enthalpy (kJ/mol)
C-C	CO[CH]CN + [CH2]N(C)C	320.2
C-N	C[N]CC(CN)OC + methyl radical ([CH3])	322.5
C-N	[CH2]C(CN)OC + C[N]C	326.4
C-C	CO[CH]CN(C)C + [CH2]N	327.7
C-O	methyl radical ([CH3]) + CN(C)CC([O])CN	334.8
C-O	methoxy radical (C[O]) + CN(C)C[CH]CN	359.3
C-N	[CH2]C(CN(C)C)OC + amino radical ([NH2])	363.7
C-H	COC([CH]N(C)C)CN + hydrogen atom ([H])	378.9
C-H	[CH2]N(C)CC(CN)OC + hydrogen atom ([H])	385.2
C-H	COC([CH]N)CN(C)C + hydrogen atom ([H])	385.6
C-H	CO[C](CN)CN(C)C + hydrogen atom ([H])	392.2
C-H	[CH2]OC(CN)CN(C)C + hydrogen atom ([H])	397.4
N-H	COC(C[NH])CN(C)C + hydrogen atom ([H])	419.9

## COC(CN)CSC

bond	radicals formed	bond dissociation enthalpy (kJ/mol)
C-S	[CH2]C(CN)OC + C[S]	304.3
C-S	COC(CN)C[S] + methyl radical ([CH3])	306.1
C-C	CO[CH]CSC + [CH2]N	325.0
C-C	CO[CH]CN + [CH2]SC	327.7
C-O	methyl radical ([CH3]) + CSCC([O])CN	346.5
C-O	methoxy radical (C[O]) + CSC[CH]CN	359.0
C-N	[CH2]C(CSC)OC + amino radical ([NH2])	365.3
C-H	COC([CH]N)CSC + hydrogen atom ([H])	382.3
C-H	COC([CH]SC)CN + hydrogen atom ([H])	383.9
C-H	[CH2]SCC(CN)OC + hydrogen atom ([H])	390.5
C-H	CO[C](CN)CSC + hydrogen atom ([H])	391.2
C-H	[CH2]OC(CN)CSC + hydrogen atom ([H])	399.2
N-H	COC(C[NH])CSC + hydrogen atom ([H])	421.6

## COCC(CN)C1CC1

bond	radicals formed	bond dissociation enthalpy (kJ/mol)
C-C	COC[CH]C1CC1 + [CH2]N	336.3
C-O	methyl radical ([CH3]) + NCC(C[O])C1CC1	346.9
C-C	[CH2]OC + NC[CH]C1CC1	351.8
C-N	[CH2]C(COC)C1CC1 + amino radical ([NH2])	359.2
C-O	methoxy radical (C[O]) + [CH2]C(CN)C1CC1	359.7
C-H	COCC([CH]N)C1CC1 + hydrogen atom ([H])	391.2
C-H	CO[CH]C(CN)C1CC1 + hydrogen atom ([H])	398.3
C-H	COC[C](CN)C1CC1 + hydrogen atom ([H])	401.4
C-H	[CH2]OCC(CN)C1CC1 + hydrogen atom ([H])	401.9
C-C	COC[CH]CN + [CH]1CC1	415.0
N-H	COCC(C[NH])C1CC1 + hydrogen atom ([H])	417.3
C-H	COCC(CN)[C]1CC1 + hydrogen atom ([H])	444.2
C-H	COCC(CN)C1[CH]C1 + hydrogen atom ([H])	455.3